## Calculated deprotonation enthalpies (isolated molecules, 298.15 K, from a machine-learned potential, ±2 kJ/mol)

### COC(=O)CC(CC=O)OC

| ion formed | atom | deprotonation enthalpy (kJ/mol) |
| --- | --- | --- |
| COC(=O)CC([CH-]C=O)OC | C | 1472 |
| COC(=O)[CH-]C(CC=O)OC | C | 1491 |

### COC(=O)CC(CC=O)c1cccs1

| ion formed | atom | deprotonation enthalpy (kJ/mol) |
| --- | --- | --- |
| COC(=O)CC([CH-]C=O)c1cccs1 | C | 1477 |
| COC(=O)[CH-]C(CC=O)c1cccs1 | C | 1506 |

### COC(C)CC=O

| ion formed | atom | deprotonation enthalpy (kJ/mol) |
| --- | --- | --- |
| COC(C)[CH-]C=O | C | 1492 |

### COC(CC=O)CCCO

| ion formed | atom | deprotonation enthalpy (kJ/mol) |
| --- | --- | --- |
| COC([CH-]C=O)CCCO | C | 1461 |
| COC(CC=O)CCC[O-] | O | 1524 |

### COC(CC=O)CCO

| ion formed | atom | deprotonation enthalpy (kJ/mol) |
| --- | --- | --- |
| COC([CH-]C=O)CCO | C | 1463 |

### COC(CC=O)COC(C)=O

| ion formed | atom | deprotonation enthalpy (kJ/mol) |
| --- | --- | --- |
| COC([CH-]C=O)COC(C)=O | C | 1473 |
| [CH2-]C(=O)OCC(CC=O)OC | C | 1529 |

### COC(CC=O)CP(C)C

| ion formed | atom | deprotonation enthalpy (kJ/mol) |
| --- | --- | --- |
| COC([CH-]C=O)CP(C)C | C | 1478 |

### COC(CC=O)Cc1ccc(C)cc1

| ion formed | atom | deprotonation enthalpy (kJ/mol) |
| --- | --- | --- |
| COC([CH-]C=O)Cc1ccc(C)cc1 | C | 1484 |

### COCC(C)CC=O

| ion formed | atom | deprotonation enthalpy (kJ/mol) |
| --- | --- | --- |
| COCC(C)[CH-]C=O | C | 1510 |

### COCC(CC=O)CC(C)(C)C

| ion formed | atom | deprotonation enthalpy (kJ/mol) |
| --- | --- | --- |
| COCC([CH-]C=O)CC(C)(C)C | C | 1497 |

### COCC(CC=O)OC

| ion formed | atom | deprotonation enthalpy (kJ/mol) |
| --- | --- | --- |
| COCC([CH-]C=O)OC | C | 1483 |

### COCC(CC=O)SC

| ion formed | atom | deprotonation enthalpy (kJ/mol) |
| --- | --- | --- |
| COCC([CH-]C=O)SC | C | 1476 |